Conformers (calculated, gas phase, atoms numbered as in the SMILES, hydrogens last, ±0.4 kJ/mol)

FC(F)(F)c1ccc(/C=C/C=C\S)cc1

conformer,shape,ΔE (kJ/mol)
1,F1-C2-C5-C6 19°; C7-C8-C9-C10 171°; C9-C10-C11-C12 179°; C11-C12-S13-H22 170°,0.0
2,F1-C2-C5-C6 -41°; C7-C8-C9-C10 172°; C9-C10-C11-C12 178°; C11-C12-S13-H22 169°,0.1
3,F1-C2-C5-C6 102°; C7-C8-C9-C10 12°; C9-C10-C11-C12 -178°; C11-C12-S13-H22 7°,3.4
4,F1-C2-C5-C6 119°; C7-C8-C9-C10 -163°; C9-C10-C11-C12 23°; C11-C12-S13-H22 169°,11.1
5,F1-C2-C5-C6 38°; C7-C8-C9-C10 163°; C9-C10-C11-C12 -38°; C11-C12-S13-H22 -10°,14.4

FC(F)(F)c1ccc(/C=C\C=C/S)cc1

conformer,shape,ΔE (kJ/mol)
1,F1-C2-C5-C6 71°; C7-C8-C9-C10 145°; C9-C10-C11-C12 170°; C11-C12-S13-H22 164°,0.0
2,F1-C2-C5-C6 132°; C7-C8-C9-C10 145°; C9-C10-C11-C12 171°; C11-C12-S13-H22 164°,0.0
3,F1-C2-C5-C6 45°; C7-C8-C9-C10 36°; C9-C10-C11-C12 -167°; C11-C12-S13-H22 15°,2.2
4,F1-C2-C5-C6 98°; C7-C8-C9-C10 144°; C9-C10-C11-C12 169°; C11-C12-S13-H22 -15°,2.3

FC(F)(F)c1ccc(/C=C\C=C\S)cc1

conformer,shape,ΔE (kJ/mol)
1,F1-C2-C5-C6 14°; C7-C8-C9-C10 141°; C9-C10-C11-C12 177°; C11-C12-S13-H22 0°,0.0
2,F1-C2-C5-C6 -166°; C7-C8-C9-C10 141°; C9-C10-C11-C12 176°; C11-C12-S13-H22 -175°,1.4
3,F1-C2-C5-C6 -25°; C7-C8-C9-C10 -140°; C9-C10-C11-C12 37°; C11-C12-S13-H22 -163°,15.7
4,F1-C2-C5-C6 94°; C7-C8-C9-C10 44°; C9-C10-C11-C12 38°; C11-C12-S13-H22 1°,15.8
5,F1-C2-C5-C6 13°; C7-C8-C9-C10 42°; C9-C10-C11-C12 39°; C11-C12-S13-H22 1°,15.9

C[Si](C)(C)Cc1onc([C@@H](F)CO)c1CS[C@H]1CC[C@@H](C=O)CC1

conformer,shape,ΔE (kJ/mol)
1,C1-Si2-C5-C6 -58°; Si2-C5-C6-O7 86°; N8-C9-C10-F11 137°; C9-C10-C12-O13 -56°; C10-C12-O13-H39 -89°; S16 on C17 axial; C21 on C20 equatorial; hydrogen bond O13-H···O22 1.93 Å,0.0
2,C1-Si2-C5-C6 76°; Si2-C5-C6-O7 -73°; N8-C9-C10-F11 112°; C9-C10-C12-O13 -64°; C10-C12-O13-H39 -43°; S16 on C17 axial; C21 on C20 equatorial,2.0
3,C1-Si2-C5-C6 -178°; Si2-C5-C6-O7 84°; N8-C9-C10-F11 142°; C9-C10-C12-O13 -55°; C10-C12-O13-H39 -178°; S16 on C17 axial; C21 on C20 equatorial,4.6
4,C1-Si2-C5-C6 -178°; Si2-C5-C6-O7 85°; N8-C9-C10-F11 142°; C9-C10-C12-O13 179°; C10-C12-O13-H39 -68°; S16 on C17 axial; C21 on C20 equatorial,9.9
5,C1-Si2-C5-C6 64°; Si2-C5-C6-O7 85°; N8-C9-C10-F11 132°; C9-C10-C12-O13 63°; C10-C12-O13-H39 174°; S16 on C17 axial; C21 on C20 equatorial,14.7

O=C(O)CN(c1cnncn1)[C@@H]1CC[C@@H](CCO)[C@H]2CC[C@@H]21

conformer,shape,ΔE (kJ/mol)
1,O1-C2-O3-H23 178°; O1-C2-C4-N5 116°; C2-C4-N5-C6 91°; C4-N5-C6-C7 161°; C4-N5-C12-C13 40°; hydrogen bond O3-H···N11 1.84 Å,0.0
2,O1-C2-O3-H23 2°; O1-C2-C4-N5 162°; C2-C4-N5-C6 98°; C4-N5-C6-C7 179°; C4-N5-C12-C13 16°,1.7
3,O1-C2-O3-H23 2°; O1-C2-C4-N5 162°; C2-C4-N5-C6 99°; C4-N5-C6-C7 177°; C4-N5-C12-C13 18°,2.8
4,O1-C2-O3-H23 0°; O1-C2-C4-N5 -3°; C2-C4-N5-C6 90°; C4-N5-C6-C7 -12°; C4-N5-C12-C13 37°,6.6
5,O1-C2-O3-H23 1°; O1-C2-C4-N5 -8°; C2-C4-N5-C6 -88°; C4-N5-C6-C7 -173°; C4-N5-C12-C13 5°,8.7

C[Si](C)(C)[C@@H](C#N)CC#N

conformer,shape,ΔE (kJ/mol)
1,C1-Si2-C5-C6 39°; Si2-C5-C8-C9 59°,0.0
2,C1-Si2-C5-C6 56°; Si2-C5-C8-C9 172°,3.2